Bond dissociation enthalpies of CNC12OCCCC1CS2 (calculated, gas phase, 298.15 K, some bonds left out, machine-learned potential, ±2 kJ/mol)

bond	radicals formed	bond dissociation enthalpy (kJ/mol)
C-N	C[NH] + C1CO[C]2SCC2C1	356
C-H	[CH2]NC12OCCCC1CS2 + hydrogen atom ([H])	397
N-H	C[N]C12OCCCC1CS2 + hydrogen atom ([H])	392
C-H	CNC12O[CH]CCC1CS2 + hydrogen atom ([H])	407
C-H	CNC12OC[CH]CC1CS2 + hydrogen atom ([H])	416
C-H	CNC12OCC[CH]C1CS2 + hydrogen atom ([H])	408
C-H	CNC12OCCC[C]1CS2 + hydrogen atom ([H])	413
C-H	CNC12OCCCC1[CH]S2 + hydrogen atom ([H])	402